Calculated bond dissociation enthalpies of C#CCNC(=O)NCCl (isolated molecules, 298.15 K, ±0.5 kcal/mol):

bond: radicals formed; bond dissociation enthalpy (kcal/mol)
C-C: [C]#C + [CH2]NC(=O)NCCl; 116.9
C-N: C#C[CH2] + [NH]C(=O)NCCl; 78.7
C-N: C#CC[NH] + O=[C]NCCl; 96.0
C-N: C#CCN[C]=O + [NH]CCl; 94.5
C-N: C#CCNC([NH])=O + [CH2]Cl; 90.6
C-Cl: C#CCNC(=O)N[CH2] + [Cl] (chlorine atom); 79.2
C-H: [C]#CCNC(=O)NCCl + [H] (hydrogen atom); 133.7
C-H: C#C[CH]NC(=O)NCCl + [H] (hydrogen atom); 82.5
N-H: C#CC[N]C(=O)NCCl + [H] (hydrogen atom); 103.6
N-H: C#CCNC(=O)[N]CCl + [H] (hydrogen atom); 105.2
C-H: C#CCNC(=O)N[CH]Cl + [H] (hydrogen atom); 96.0